## Conformers of O=C(Oc1ccnc2[nH]cnc12)C1CCCC1, calculated (gas phase, atoms numbered as in the SMILES, hydrogens last, from a machine-learned potential, ±0.4 kJ/mol)

conformer: shape | ΔE (kJ/mol)
1: O1-C2-O3-C4 -14°; C2-O3-C4-C5 119°; O1-C2-C13-C14 -15° | 0.00
2: O1-C2-O3-C4 15°; C2-O3-C4-C5 -120°; O1-C2-C13-C14 -93° | 0.07
3: O1-C2-O3-C4 13°; C2-O3-C4-C5 -120°; O1-C2-C13-C14 -105° | 0.12
4: O1-C2-O3-C4 -15°; C2-O3-C4-C5 122°; O1-C2-C13-C14 -10° | 0.35
5: O1-C2-O3-C4 10°; C2-O3-C4-C5 -119°; O1-C2-C13-C14 -11° | 4.13